## Reaction energies, computed (gas phase, 298.15 K, ±3 kJ/mol)

| reaction | ΔH (kJ/mol) |
| --- | --- |
| CC(Cl)c1cccc(C(=O)NCCl)c1 + Cl (hydrogen chloride) = CCc1cccc(C(=O)NCCl)c1 + ClCl (chlorine) | 125.7 |
| CC (ethane) + CNS(=O)(=O)COC = CCNS(=O)(=O)COC + C (methane) | -19.3 |